**Isomers of C10H15BrSi (calculated, isolated molecules, 298.15 K, machine-learned potential, ±0.02 eV)**

isomer: ΔH relative to the lowest isomer listed (eV)
- [SiH3][C@H](Br)CCCc1ccccc1: 1.390
- [SiH3]CC[C@H](Br)Cc1ccccc1: 1.289
- Cc1ccc(CC[C@H]([SiH3])Br)cc1: 1.254
- Cc1ccc([C@H](Br)CC[SiH3])cc1: 1.233
- Cc1cc(Br)ccc1[Si](C)(C)C: 0.087
- C[Si](C)(C)Cc1cccc(Br)c1: 0.000